## Enthalpies of isomers of C11H12FN (calculated, gas phase, 298.15 K, machine-learned potential, ±0.2 kcal/mol)

| isomer | relative enthalpy (kcal/mol) |
| --- | --- |
| C=CCN/C=C\c1ccc(F)cc1 | 0.3 |
| C=CCN/C=C/c1ccc(F)cc1 | 0.0 |